# Isomers of C17H20N4S (calculated, isolated molecules, 298.15 K, from a machine-learned potential, ±0.3 kcal/mol)

| isomer | relative enthalpy (kcal/mol) |
| --- | --- |
| C(=C/[C@H]1CS[C@H]2CCCC[C@@H]2c2[nH]cnc21)/c1ncccn1 | 0.0 |
| C(=C/[C@H]1CS[C@H]2CCCC[C@H]2c2[nH]cnc21)/c1ncccn1 | 0.9 |
| C(=C/[C@H]1CS[C@@H]2CCCC[C@H]2c2[nH]cnc21)/c1ncccn1 | 1.3 |
| C(=C/[C@H]1CS[C@@H]2CCCC[C@@H]2c2[nH]cnc21)/c1ncccn1 | 1.9 |